**Computed electron affinities of radicals (gas phase, 298.15 K, ±1.8 kJ/mol)**

radical	anion	electron affinity (kJ/mol)
CCN=CC[O]	CCN=CC[O-]	199.0